Calculated positions (Å), molecules relaxed and distorted. Atoms in the order of the SMILES, hydrogens last

## C#C/C(O)=C\C(=O)CCl

Relaxed:
C1: at (0.762, 0.417, -2.972)
C2: at (0.438, -0.164, -1.965)
C3: at (0.039, -1.008, -0.887)
O4: at (-0.141, -2.314, -1.207)
C5: at (-0.172, -0.621, 0.385)
C6: at (0.012, 0.756, 0.844)
O7: at (0.425, 1.665, 0.151)
C8: at (-0.284, 1.035, 2.308)
Cl9: at (-1.839, 0.345, 2.835)
H10: at (1.052, 0.979, -3.825)
H11: at (0.035, -2.425, -2.146)
H12: at (-0.500, -1.370, 1.091)
H13: at (0.492, 0.595, 2.932)
H14: at (-0.319, 2.109, 2.455)

16.3 kcal/mol higher:
C1: at (0.801, 0.373, -2.963)
C2: at (0.431, -0.157, -1.986)
C3: at (0.032, -1.011, -0.915)
O4: at (-0.171, -2.273, -1.246)
C5: at (-0.109, -0.618, 0.348)
C6: at (0.001, 0.747, 0.775)
O7: at (0.486, 1.680, 0.152)
C8: at (-0.278, 0.961, 2.286)
Cl9: at (-1.768, 0.282, 2.822)
H10: at (1.094, 1.006, -3.816)
H11: at (0.005, -2.517, -2.182)
H12: at (-0.552, -1.360, 1.168)
H13: at (0.485, 0.520, 2.916)
H14: at (-0.211, 2.145, 2.448)

## O=C(Cl)/C=C/[C@H](O)CO

Relaxed:
O1: at (-2.950, 2.824, -0.228)
C2: at (-2.395, 1.929, 0.321)
Cl3: at (-3.205, 1.106, 1.695)
C4: at (-1.068, 1.411, -0.034)
C5: at (-0.456, 0.402, 0.588)
C6: at (0.887, -0.110, 0.196)
O7: at (1.401, 0.652, -0.871)
C8: at (0.804, -1.574, -0.195)
O9: at (2.130, -1.959, -0.530)
H10: at (-0.601, 1.921, -0.864)
H11: at (-0.937, -0.093, 1.422)
H12: at (1.550, -0.038, 1.068)
H13: at (2.176, 0.181, -1.190)
H14: at (0.420, -2.165, 0.640)
H15: at (0.136, -1.677, -1.053)
H16: at (2.110, -2.810, -0.967)

113.8 kcal/mol higher:
O1: at (-2.940, 2.909, -0.226)
C2: at (-2.336, 1.836, 0.352)
Cl3: at (-3.137, 1.171, 1.687)
C4: at (-1.123, 1.340, -0.010)
C5: at (-0.529, 0.475, 0.554)
C6: at (0.909, -0.226, 0.350)
O7: at (1.473, 0.665, -0.923)
C8: at (0.908, -1.605, -0.269)
O9: at (2.048, -1.993, -0.412)
H10: at (-0.755, 1.985, -0.923)
H11: at (-1.005, -0.115, 1.415)
H12: at (1.651, -0.118, 1.033)
H13: at (2.311, 0.125, -1.211)
H14: at (0.360, -2.057, 0.673)
H15: at (0.290, -1.657, -1.065)
H16: at (1.947, -2.674, -1.022)

## Cc1ccc(CF)cc1

Relaxed:
C1: at (2.619, -0.130, 1.279)
C2: at (1.273, -0.049, 0.615)
C3: at (1.132, -0.297, -0.750)
C4: at (-0.113, -0.247, -1.360)
C5: at (-1.253, 0.056, -0.617)
C6: at (-2.584, 0.105, -1.310)
F7: at (-3.595, 0.437, -0.426)
C8: at (-1.124, 0.307, 0.742)
C9: at (0.128, 0.256, 1.348)
H10: at (3.414, 0.143, 0.587)
H11: at (2.672, 0.533, 2.141)
H12: at (2.819, -1.144, 1.628)
H13: at (2.009, -0.528, -1.341)
H14: at (-0.196, -0.438, -2.423)
H15: at (-2.833, -0.863, -1.743)
H16: at (-2.582, 0.856, -2.101)
H17: at (-2.001, 0.546, 1.325)
H18: at (0.214, 0.458, 2.408)

245.7 kcal/mol higher:
C1: at (2.530, -0.111, 1.321)
C2: at (1.391, 0.073, 0.620)
C3: at (1.126, -0.247, -0.887)
C4: at (0.042, -0.243, -1.354)
C5: at (-1.169, 0.062, -0.551)
C6: at (-2.479, 0.215, -1.306)
F7: at (-3.415, 0.490, -0.419)
C8: at (-0.915, 0.413, 0.659)
C9: at (-0.084, 0.193, 1.278)
H10: at (3.513, 0.147, 0.528)
H11: at (2.667, 0.618, 2.203)
H12: at (2.810, -1.039, 1.620)
H13: at (2.097, -0.531, -1.209)
H14: at (-0.294, -0.455, -2.459)
H15: at (-2.813, -0.814, -1.756)
H16: at (-2.565, 0.960, -2.040)
H17: at (-1.984, 0.597, 1.364)
H18: at (0.145, 0.519, 2.436)

## O=C(O)C[C@H]1C=C(CF)C1

44.9 kcal/mol higher:
O1: at (-2.077, 1.352, -1.557)
C2: at (-2.481, 0.422, -0.808)
O3: at (-3.740, 0.377, -0.419)
C4: at (-1.520, -0.538, -0.129)
C5: at (-0.054, -0.464, -0.751)
C6: at (0.668, 0.748, -0.281)
C7: at (1.547, 0.111, 0.375)
C8: at (2.698, 0.535, 1.085)
F9: at (2.655, 0.057, 2.520)
C10: at (1.023, -1.217, 0.054)
H11: at (-4.205, 0.960, -0.880)
H12: at (-2.000, -1.535, -0.403)
H13: at (-1.582, -0.501, 0.912)
H14: at (-0.027, -0.472, -1.902)
H15: at (0.519, 1.922, -0.484)
H16: at (3.780, 0.180, 0.801)
H17: at (2.824, 1.541, 1.174)
H18: at (1.595, -1.809, -0.565)
H19: at (0.517, -1.737, 0.820)

Relaxed:
O1: at (-2.168, 1.322, -1.609)
C2: at (-2.468, 0.453, -0.833)
O3: at (-3.735, 0.267, -0.405)
C4: at (-1.523, -0.541, -0.216)
C5: at (-0.104, -0.376, -0.715)
C6: at (0.639, 0.858, -0.249)
C7: at (1.565, 0.162, 0.427)
C8: at (2.763, 0.532, 1.211)
F9: at (2.670, 0.001, 2.495)
C10: at (0.976, -1.189, 0.073)
H11: at (-4.268, 0.945, -0.838)
H12: at (-1.905, -1.542, -0.427)
H13: at (-1.569, -0.414, 0.867)
H14: at (-0.061, -0.533, -1.794)
H15: at (0.469, 1.911, -0.427)
H16: at (3.671, 0.128, 0.765)
H17: at (2.853, 1.614, 1.301)
H18: at (1.605, -1.832, -0.542)
H19: at (0.588, -1.762, 0.915)

## CC[C@H]1COC(=O)[C@@H]1B(O)O

Relaxed:
C1: at (2.569, 0.449, -1.085)
C2: at (1.293, 0.873, -0.369)
C3: at (0.342, -0.287, -0.131)
C4: at (0.909, -1.369, 0.787)
O5: at (-0.226, -1.998, 1.413)
C6: at (-1.290, -1.178, 1.361)
O7: at (-2.348, -1.470, 1.859)
C8: at (-0.948, 0.081, 0.603)
B9: at (-2.170, 0.642, -0.240)
O10: at (-1.886, 1.451, -1.298)
O11: at (-3.450, 0.349, 0.076)
H12: at (2.339, 0.005, -2.054)
H13: at (3.129, -0.286, -0.506)
H14: at (3.224, 1.301, -1.257)
H15: at (1.540, 1.326, 0.595)
H16: at (0.774, 1.633, -0.952)
H17: at (0.088, -0.742, -1.093)
H18: at (1.465, -2.147, 0.273)
H19: at (1.534, -0.935, 1.571)
H20: at (-0.722, 0.832, 1.373)
H21: at (-2.687, 1.747, -1.738)
H22: at (-3.479, -0.279, 0.815)

5.5 kcal/mol higher:
C1: at (2.621, 0.517, -1.099)
C2: at (1.293, 0.873, -0.369)
C3: at (0.342, -0.287, -0.131)
C4: at (0.909, -1.369, 0.787)
O5: at (-0.226, -1.998, 1.413)
C6: at (-1.290, -1.178, 1.361)
O7: at (-2.348, -1.470, 1.859)
C8: at (-0.948, 0.081, 0.603)
B9: at (-2.170, 0.642, -0.240)
O10: at (-1.886, 1.451, -1.298)
O11: at (-3.450, 0.349, 0.076)
H12: at (2.339, 0.005, -2.054)
H13: at (3.129, -0.286, -0.506)
H14: at (3.224, 1.301, -1.257)
H15: at (1.540, 1.326, 0.595)
H16: at (0.774, 1.633, -0.952)
H17: at (0.088, -0.742, -1.093)
H18: at (1.465, -2.147, 0.273)
H19: at (1.534, -0.935, 1.571)
H20: at (-0.722, 0.832, 1.373)
H21: at (-2.687, 1.747, -1.738)
H22: at (-3.479, -0.279, 0.815)

## CS(=O)(=O)C(=C=O)CCN

Relaxed:
C1: at (-1.965, 0.648, 1.908)
S2: at (-0.849, -0.597, 1.338)
O3: at (-1.541, -1.852, 1.366)
O4: at (0.380, -0.418, 2.053)
C5: at (-0.557, -0.191, -0.324)
C6: at (-1.147, -1.000, -1.192)
O7: at (-1.671, -1.692, -1.950)
C8: at (0.414, 0.893, -0.726)
C9: at (1.851, 0.390, -0.797)
N10: at (1.928, -0.722, -1.744)
H11: at (-2.116, 0.456, 2.968)
H12: at (-2.899, 0.560, 1.362)
H13: at (-1.510, 1.625, 1.765)
H14: at (0.339, 1.710, -0.006)
H15: at (0.123, 1.284, -1.701)
H16: at (2.192, 0.133, 0.207)
H17: at (2.479, 1.200, -1.169)
H18: at (1.671, -1.586, -1.286)
H19: at (2.877, -0.844, -2.071)

147.6 kcal/mol higher:
C1: at (-2.004, 0.656, 1.819)
S2: at (-0.830, -0.655, 1.345)
O3: at (-1.356, -1.860, 1.443)
O4: at (0.257, -0.494, 2.059)
C5: at (-0.546, -0.396, -0.189)
C6: at (-1.073, -0.965, -1.238)
O7: at (-1.763, -1.661, -1.753)
C8: at (0.419, 0.910, -0.803)
C9: at (1.741, 0.425, -0.944)
N10: at (1.828, -0.549, -1.663)
H11: at (-2.048, 0.460, 2.986)
H12: at (-2.858, 0.572, 1.104)
H13: at (-1.623, 1.617, 2.027)
H14: at (0.278, 1.897, -0.049)
H15: at (-0.008, 1.294, -1.749)
H16: at (2.087, 0.187, 0.120)
H17: at (2.553, 1.177, -1.170)
H18: at (1.712, -1.433, -1.299)
H19: at (2.881, -0.889, -1.951)

## Nc1ccc([C@H](NF)C(=O)O)cc1

Relaxed:
N1: at (2.275, -1.725, -2.596)
C2: at (1.477, -1.024, -1.696)
C3: at (1.271, 0.350, -1.851)
C4: at (0.521, 1.054, -0.925)
C5: at (-0.048, 0.414, 0.174)
C6: at (-0.832, 1.211, 1.189)
N7: at (0.030, 1.432, 2.341)
F8: at (-0.774, 2.189, 3.257)
C9: at (-2.101, 0.474, 1.576)
O10: at (-2.157, -0.373, 2.428)
O11: at (-3.150, 0.848, 0.829)
C12: at (0.162, -0.956, 0.330)
C13: at (0.918, -1.666, -0.590)
H14: at (2.098, -2.714, -2.635)
H15: at (2.335, -1.319, -3.514)
H16: at (1.705, 0.862, -2.699)
H17: at (0.374, 2.118, -1.056)
H18: at (-1.090, 2.183, 0.777)
H19: at (0.088, 0.542, 2.839)
H20: at (-3.898, 0.306, 1.109)
H21: at (-0.276, -1.477, 1.172)
H22: at (1.075, -2.728, -0.453)

82.1 kcal/mol higher:
N1: at (2.328, -1.666, -2.512)
C2: at (1.456, -1.108, -1.677)
C3: at (1.241, 0.302, -1.764)
C4: at (0.497, 1.092, -0.966)
C5: at (-0.118, 0.380, 0.156)
C6: at (-0.829, 1.220, 1.148)
N7: at (-0.069, 1.477, 2.405)
F8: at (-0.780, 2.131, 3.348)
C9: at (-2.071, 0.605, 1.688)
O10: at (-2.217, -0.410, 2.410)
O11: at (-3.214, 0.852, 0.755)
C12: at (0.217, -0.925, 0.429)
C13: at (0.953, -1.527, -0.500)
H14: at (2.076, -2.633, -2.675)
H15: at (2.267, -1.292, -3.479)
H16: at (1.794, 0.909, -2.676)
H17: at (0.327, 2.093, -1.107)
H18: at (-1.064, 2.208, 0.755)
H19: at (0.069, 0.441, 2.923)
H20: at (-4.007, 0.233, 1.232)
H21: at (-0.335, -1.429, 1.187)
H22: at (1.124, -2.659, -0.511)

## O=C[C@H](/C=C/Oc1ccccc1)[C@H]1CO1

35.7 kcal/mol higher:
O1: at (-3.688, 1.920, -2.883)
C2: at (-3.207, 1.875, -1.675)
C3: at (-2.454, 0.767, -1.178)
C4: at (-1.068, 1.181, -0.752)
C5: at (-0.508, 0.726, 0.337)
O6: at (0.608, 1.166, 0.737)
C7: at (1.508, 0.327, 1.300)
C8: at (2.434, 0.797, 2.262)
C9: at (3.337, -0.104, 2.984)
C10: at (3.266, -1.490, 2.606)
C11: at (2.318, -1.970, 1.694)
C12: at (1.433, -1.099, 1.164)
C13: at (-2.376, -0.395, -2.224)
C14: at (-1.105, -0.764, -2.899)
O15: at (-1.615, -1.558, -1.752)
H16: at (-3.313, 2.797, -1.047)
H17: at (-2.928, 0.400, -0.331)
H18: at (-0.467, 1.891, -1.391)
H19: at (-0.981, -0.019, 0.958)
H20: at (2.530, 1.882, 2.435)
H21: at (4.085, 0.253, 3.667)
H22: at (3.964, -2.146, 3.189)
H23: at (2.285, -2.992, 1.483)
H24: at (0.705, -1.474, 0.378)
H25: at (-3.381, -0.614, -2.623)
H26: at (-0.172, -0.282, -2.684)
H27: at (-1.144, -1.194, -3.879)

Relaxed:
O1: at (-3.680, 1.987, -2.841)
C2: at (-3.215, 1.922, -1.730)
C3: at (-2.419, 0.749, -1.205)
C4: at (-1.069, 1.222, -0.754)
C5: at (-0.503, 0.755, 0.354)
O6: at (0.714, 1.203, 0.777)
C7: at (1.526, 0.276, 1.389)
C8: at (2.473, 0.775, 2.278)
C9: at (3.345, -0.105, 2.904)
C10: at (3.270, -1.473, 2.649)
C11: at (2.323, -1.954, 1.757)
C12: at (1.445, -1.083, 1.114)
C13: at (-2.371, -0.381, -2.208)
C14: at (-1.148, -0.787, -2.894)
O15: at (-1.650, -1.538, -1.782)
H16: at (-3.336, 2.754, -1.014)
H17: at (-2.963, 0.382, -0.325)
H18: at (-0.522, 1.922, -1.374)
H19: at (-0.980, 0.022, 0.995)
H20: at (2.509, 1.838, 2.465)
H21: at (4.080, 0.278, 3.596)
H22: at (3.949, -2.153, 3.142)
H23: at (2.264, -3.012, 1.546)
H24: at (0.726, -1.456, 0.398)
H25: at (-3.316, -0.600, -2.690)
H26: at (-0.227, -0.256, -2.696)
H27: at (-1.222, -1.286, -3.851)